**Tautomers (calculated, gas phase, 298.15 K, ±0.03 eV)**

{"tautomer_a": "CC(=O)CCOC(=O)C=CBr", "tautomer_b": "C=C(O)CCOC(=O)C=CBr", "delta_h_a_to_b_ev": 0.504, "delta_g_a_to_b_ev": 0.572}
{"tautomer_a": "CC(=O)CCOC(=O)C=CBr", "tautomer_b": "CC(O)=CCOC(=O)C=CBr", "delta_h_a_to_b_ev": 0.462, "delta_g_a_to_b_ev": 0.479}
{"tautomer_a": "CC(=O)CCOC(=O)C=Cc1ccc(C#N)cc1", "tautomer_b": "C=C(O)CCOC(=O)C=Cc1ccc(C#N)cc1", "delta_h_a_to_b_ev": 0.476, "delta_g_a_to_b_ev": 0.545}
{"tautomer_a": "CC(=O)CCOC(=O)C=Cc1ccc(C#N)cc1", "tautomer_b": "CC(O)=CCOC(=O)C=Cc1ccc(C#N)cc1", "delta_h_a_to_b_ev": 0.238, "delta_g_a_to_b_ev": 0.299}
{"tautomer_a": "CC(=O)COC(=O)C=CC(C)(C)C", "tautomer_b": "C=C(O)COC(=O)C=CC(C)(C)C", "delta_h_a_to_b_ev": 0.394, "delta_g_a_to_b_ev": 0.431}
{"tautomer_a": "CC(=O)COC(=O)C=CC(C)(C)C", "tautomer_b": "CC(O)=COC(=O)C=CC(C)(C)C", "delta_h_a_to_b_ev": 0.364, "delta_g_a_to_b_ev": 0.358}
{"tautomer_a": "CC(=O)COC(=O)C=COC(F)(F)F", "tautomer_b": "C=C(O)COC(=O)C=COC(F)(F)F", "delta_h_a_to_b_ev": 0.417, "delta_g_a_to_b_ev": 0.461}
{"tautomer_a": "CC(=O)COC(=O)C=COC(F)(F)F", "tautomer_b": "CC(O)=COC(=O)C=COC(F)(F)F", "delta_h_a_to_b_ev": 0.477, "delta_g_a_to_b_ev": 0.491}
{"tautomer_a": "CC(=O)NCOC(=O)C=Cc1ccc(N)cc1", "tautomer_b": "CC(=O)NCOC(=O)C=CC1=CCC(=N)C=C1", "delta_h_a_to_b_ev": 1.197, "delta_g_a_to_b_ev": 1.180}
{"tautomer_a": "CC(=O)NCOC(=O)C=Cc1ccc(N)cc1", "tautomer_b": "CC(O)=NCOC(O)=CC=C1C=CC(=N)C=C1", "delta_h_a_to_b_ev": 2.276, "delta_g_a_to_b_ev": 2.313}
{"tautomer_a": "CC(=O)NCOC(=O)C=Cc1ccc(N)cc1", "tautomer_b": "CC(=O)NCOC(O)=CC=C1C=CC(=N)C=C1", "delta_h_a_to_b_ev": 1.604, "delta_g_a_to_b_ev": 1.640}
{"tautomer_a": "CC(=O)NCOC(=O)C=Cc1ccc(N)cc1", "tautomer_b": "CC(O)=NCOC(=O)C=Cc1ccc(N)cc1", "delta_h_a_to_b_ev": 0.549, "delta_g_a_to_b_ev": 0.600}
{"tautomer_a": "CC(=O)OC=CC(=O)OCCCO", "tautomer_b": "C=C(O)OC=CC(=O)OCCCO", "delta_h_a_to_b_ev": 1.249, "delta_g_a_to_b_ev": 1.270}